Distorted molecules, calculated positions (Å) and forces (eV/Å, ±0.009). Atoms in the order of the SMILES, hydrogens last

# OC/C=C\c1cccc(Cc2ccccc2)c1

Energy above the relaxed shape: 2.89 eV

O1: at (0.57, 0.56, 2.79); force (3.46, 0.09, -2.14)
C2: at (-0.76, 0.16, 2.61); force (-1.24, 2.76, -1.64)
C3: at (-1.03, -1.28, 2.82); force (0.80, 2.29, -0.77)
C4: at (-1.27, -2.11, 1.85); force (-2.13, -3.55, -1.28)
C5: at (-1.43, -1.95, 0.43); force (2.31, 3.81, -3.55)
C6: at (-2.51, -2.28, -0.49); force (-0.57, -2.83, 7.42)
C7: at (-2.58, -2.02, -1.76); force (1.99, 1.44, -3.09)
C8: at (-1.53, -1.29, -2.39); force (0.52, 1.06, 0.75)
C9: at (-0.44, -0.77, -1.60); force (-1.62, -2.62, 1.86)
C10: at (0.68, -0.02, -2.20); force (0.31, 0.16, -3.24)
C11: at (1.32, 1.02, -1.36); force (-0.20, -2.29, 0.10)
C12: at (2.59, 0.75, -0.80); force (-1.12, 1.99, -0.11)
C13: at (3.08, 1.68, 0.08); force (-3.94, 2.59, 0.75)
C14: at (2.27, 2.82, 0.58); force (-3.38, -6.17, -7.16)
C15: at (0.98, 3.02, -0.05); force (2.18, -1.83, 0.77)
C16: at (0.49, 2.02, -0.96); force (0.45, 3.37, 1.54)
C17: at (-0.36, -1.15, -0.18); force (-2.41, -0.82, -2.84)
H18: at (1.14, 0.56, 1.89); force (-2.42, -0.16, 3.14)
H19: at (-1.36, 0.77, 3.33); force (0.44, -0.57, -0.17)
H20: at (-1.04, 0.66, 1.59); force (-0.24, -1.68, 1.44)
H21: at (-0.94, -1.65, 3.78); force (0.08, -0.51, 1.66)
H22: at (-1.52, -3.13, 2.08); force (0.11, -0.41, 0.77)
H23: at (-3.31, -2.93, 0.04); force (1.11, 1.23, -1.16)
H24: at (-3.37, -2.41, -2.33); force (-0.97, -0.27, -0.79)
H25: at (-1.64, -1.08, -3.46); force (0.41, 0.02, 0.63)
H26: at (1.47, -0.70, -2.59); force (-0.38, 0.03, 0.37)
H27: at (0.26, 0.43, -3.15); force (0.54, -0.19, 0.93)
H28: at (3.20, -0.05, -1.11); force (0.32, -0.84, -0.41)
H29: at (3.99, 1.58, 0.48); force (3.39, -0.46, 1.42)
H30: at (2.66, 3.45, 1.17); force (2.57, 4.36, 4.24)
H31: at (0.42, 3.87, 0.28); force (-0.59, 0.29, -0.09)
H32: at (-0.50, 2.17, -1.38); force (0.25, -0.35, -0.01)
H33: at (0.57, -0.90, 0.29); force (0.00, 0.06, 0.65)

# C=CCCC(=O)/C=C(\O)c1ccc(N)cc1

Energy above the relaxed shape: 2.74 eV

C1: at (-3.45, 4.08, -1.45); force (-1.53, -0.36, 5.78)
C2: at (-3.31, 2.80, -1.05); force (0.78, 1.14, -5.82)
C3: at (-3.67, 2.19, 0.16); force (-3.36, 0.63, 3.05)
C4: at (-2.52, 1.67, 0.89); force (1.11, -2.96, 2.35)
C5: at (-1.96, 0.39, 0.22); force (-0.48, -0.44, -2.10)
O6: at (-2.73, -0.25, -0.60); force (2.40, 1.31, 2.24)
C7: at (-0.51, 0.06, 0.41); force (-5.11, 1.89, 0.31)
C8: at (-0.03, -1.02, -0.10); force (3.39, -3.00, -1.94)
O9: at (-0.70, -1.81, -0.91); force (-1.81, 0.48, -0.80)
C10: at (1.42, -1.43, 0.04); force (-2.02, -1.38, -0.93)
C11: at (1.77, -2.73, -0.47); force (0.83, 3.50, 2.18)
C12: at (3.10, -3.08, -0.23); force (-4.82, -7.07, -4.55)
C13: at (3.98, -2.38, 0.34); force (2.14, 7.73, 3.35)
N14: at (5.25, -2.64, 0.56); force (3.70, -6.35, -2.35)
C15: at (3.59, -1.08, 0.77); force (2.93, 0.35, 1.41)
C16: at (2.37, -0.60, 0.66); force (-2.64, -0.38, -0.62)
H17: at (-3.82, 4.86, -0.69); force (0.36, -1.19, -0.92)
H18: at (-3.15, 4.51, -2.29); force (1.19, 1.01, -3.66)
H19: at (-2.98, 2.13, -1.90); force (-0.11, 0.52, 1.27)
H20: at (-4.45, 1.41, 0.04); force (0.69, 0.49, -0.02)
H21: at (-4.12, 2.98, 0.84); force (0.22, -0.74, -0.73)
H22: at (-1.73, 2.39, 1.04); force (0.05, 0.04, -0.04)
H23: at (-2.87, 1.32, 1.94); force (0.65, 0.57, -1.47)
H24: at (0.01, 0.63, 1.07); force (1.36, 1.53, 1.57)
H25: at (-1.60, -1.31, -1.11); force (1.09, -0.89, 0.73)
H26: at (1.03, -3.35, -0.90); force (-0.35, -0.54, -0.44)
H27: at (3.37, -4.10, -0.60); force (0.05, 0.79, 0.32)
H28: at (5.58, -3.47, -0.07); force (-0.65, 1.97, 1.91)
H29: at (6.03, -2.10, 0.77); force (0.12, 1.56, 0.36)
H30: at (4.31, -0.44, 1.31); force (-0.06, -0.55, -0.45)
H31: at (2.11, 0.36, 1.06); force (-0.11, 0.33, 0.00)

# CN(C)[C@H]1O[C@@H]1[Si](C)(C)C

Energy above the relaxed shape: 11.91 eV

C1: at (0.15, 0.27, -3.47); force (12.06, -1.99, -20.35)
N2: at (-0.49, 0.44, -2.55); force (-18.46, 2.78, 26.41)
C3: at (-1.29, 1.62, -2.28); force (6.47, 2.12, 1.06)
C4: at (-0.06, 0.04, -1.23); force (4.70, -3.68, -1.80)
O5: at (1.13, 0.80, -0.67); force (-2.50, -0.76, 0.85)
C6: at (-0.19, 0.43, 0.17); force (2.34, 0.00, -1.60)
Si7: at (0.20, -0.61, 1.63); force (-1.73, 0.07, 3.03)
C8: at (1.26, -2.01, 1.42); force (-9.41, -3.78, -0.94)
C9: at (-1.53, -1.10, 2.31); force (13.52, 13.84, 16.58)
C10: at (1.18, 0.40, 2.87); force (-4.28, 2.75, 2.29)
H11: at (0.54, -0.75, -3.67); force (-0.22, 0.17, 0.14)
H12: at (0.98, 0.95, -3.38); force (1.94, 0.63, -1.48)
H13: at (-0.53, 0.59, -4.33); force (1.61, -0.54, -0.05)
H14: at (-0.30, 2.62, -2.02); force (-2.00, -2.19, -0.40)
H15: at (-1.89, 1.95, -1.48); force (-1.00, -1.46, 1.35)
H16: at (-1.52, 2.10, -3.10); force (-1.94, 1.76, -4.56)
H17: at (0.42, -1.06, -1.32); force (-1.63, 2.12, 0.13)
H18: at (-0.61, 1.32, 0.52); force (-1.10, 1.55, -0.19)
H19: at (1.49, -2.68, 2.10); force (1.41, -2.18, 3.42)
H20: at (0.55, -2.75, 0.69); force (1.71, 1.76, 1.45)
H21: at (1.89, -1.70, 0.83); force (7.44, 2.54, -5.73)
H22: at (-2.03, -1.51, 1.83); force (-14.81, -11.06, -14.71)
H23: at (-1.54, -1.74, 3.21); force (0.86, 0.32, -0.22)
H24: at (-2.07, -0.08, 2.84); force (1.25, -2.65, -1.96)
H25: at (0.54, 1.42, 3.16); force (1.24, -1.97, -1.11)
H26: at (2.05, 0.80, 2.45); force (1.69, 0.17, -0.10)
H27: at (1.16, 0.05, 3.95); force (0.84, -0.33, -1.51)

# C/C(=C/C(F)F)S(C)(=O)=O

Energy above the relaxed shape: 0.22 eV

C1: at (-1.16, -1.68, -0.67); force (0.69, -0.09, -0.04)
C2: at (-0.23, -0.74, 0.06); force (-1.51, -0.41, -1.09)
C3: at (1.05, -0.99, 0.18); force (2.37, 1.37, 1.48)
C4: at (2.10, -0.07, 0.87); force (-0.39, -1.27, -0.28)
F5: at (2.38, 0.95, 0.02); force (0.24, 0.29, -0.05)
F6: at (3.26, -0.78, 1.08); force (-0.41, 0.09, -0.48)
S7: at (-0.98, 0.75, 0.61); force (0.60, 0.83, 2.61)
C8: at (-0.78, 1.87, -0.72); force (0.62, -0.19, 0.27)
O9: at (-0.20, 1.27, 1.76); force (-1.37, -0.73, -1.97)
O10: at (-2.39, 0.49, 0.76); force (0.37, 0.06, -0.05)
H11: at (-0.59, -2.57, -1.01); force (-0.29, 0.46, 0.12)
H12: at (-1.61, -1.19, -1.54); force (-0.02, -0.12, 0.20)
H13: at (-1.94, -2.00, 0.00); force (-0.30, -0.02, 0.00)
H14: at (1.50, -1.85, -0.23); force (0.12, -0.80, -0.33)
H15: at (1.82, 0.31, 1.84); force (-0.34, 0.32, 0.10)
H16: at (0.29, 2.03, -0.84); force (0.03, 0.10, -0.16)
H17: at (-1.23, 1.46, -1.60); force (-0.21, -0.22, -0.49)
H18: at (-1.28, 2.78, -0.44); force (-0.19, 0.32, 0.18)

# C[Si](C)(C)C(=O)CC(=O)Cl

Energy above the relaxed shape: 0.16 eV

C1: at (-1.61, 1.03, 1.14); force (-0.86, 1.02, -2.02)
Si2: at (0.01, 0.19, 0.80); force (0.01, 0.03, -0.08)
C3: at (0.69, -0.61, 2.34); force (-0.01, 0.01, -0.02)
C4: at (1.27, 1.35, 0.05); force (0.01, 0.01, 0.01)
C5: at (-0.34, -1.28, -0.40); force (-0.02, -0.04, 0.02)
O6: at (-0.96, -2.24, 0.03); force (0.02, 0.04, -0.02)
C7: at (0.13, -1.32, -1.85); force (-0.03, -0.01, 0.00)
C8: at (-0.43, -0.17, -2.65); force (-0.01, 0.03, -0.01)
O9: at (-1.13, 0.70, -2.24); force (0.01, -0.02, -0.02)
Cl10: at (0.06, -0.22, -4.36); force (0.00, 0.00, 0.00)
H11: at (-1.48, 1.80, 1.90); force (-0.04, 0.06, -0.06)
H12: at (-2.34, 0.31, 1.51); force (-0.05, 0.03, -0.07)
H13: at (-2.04, 1.54, 0.15); force (0.96, -1.15, 2.23)
H14: at (0.01, -1.39, 2.69); force (-0.01, -0.01, 0.01)
H15: at (1.66, -1.08, 2.16); force (0.00, 0.00, -0.01)
H16: at (0.82, 0.12, 3.14); force (0.00, 0.01, 0.01)
H17: at (0.88, 1.85, -0.84); force (-0.01, 0.00, 0.00)
H18: at (2.19, 0.83, -0.22); force (0.00, 0.00, 0.00)
H19: at (1.54, 2.13, 0.77); force (0.00, -0.01, -0.01)
H20: at (-0.17, -2.25, -2.32); force (0.01, 0.01, 0.01)
H21: at (1.22, -1.25, -1.91); force (0.01, 0.00, 0.00)

# Oc1cnc[nH]1

Energy above the relaxed shape: 1.05 eV

O1: at (1.20, 0.41, -1.48); force (0.36, -0.96, -7.24)
C2: at (0.37, 0.05, -0.59); force (-3.50, -0.41, 3.92)
C3: at (-0.92, -0.49, -0.55); force (1.53, 0.59, 0.46)
N4: at (-1.32, -0.43, 0.77); force (-3.03, -1.72, -0.69)
C5: at (-0.44, 0.07, 1.52); force (3.65, 1.14, -3.20)
N6: at (0.69, 0.42, 0.69); force (-4.55, -2.44, -0.24)
H7: at (0.74, 0.07, -2.41); force (2.21, 1.56, 3.37)
H8: at (-1.54, -0.93, -1.33); force (0.34, 0.29, 0.35)
H9: at (-0.37, 0.16, 2.54); force (-0.27, 0.24, 2.21)
H10: at (1.50, 0.85, 0.91); force (3.25, 1.71, 1.06)